# Computed electron affinities of radicals (isolated molecules, 298.15 K, ±0.5 kcal/mol)

radical: anion | electron affinity (kcal/mol)
[O]CCc1cccnc1: [O-]CCc1cccnc1 | 52.5
[C]#Cc1c[nH]c(C(C)=O)n1: [C-]#Cc1c[nH]c(C(C)=O)n1 | 73.8
C#CC1=C[N]C(C(C)=O)=N1: C#Cc1c[n-]c(C(C)=O)n1 | 78.8
C#Cc1c[nH]c(C([CH2])=O)n1: C#Cc1c[nH]c(C([CH2-])=O)n1 | 55.2
[CH2]C(=O)OC(=O)CCC(=O)S(C)(=O)=O: [CH2-]C(=O)OC(=O)CCC(=O)S(C)(=O)=O | 67.2
CC(=O)OC(=O)[CH]CC(=O)S(C)(=O)=O: CC(=O)OC(=O)[CH-]CC(=O)S(C)(=O)=O | 70.1
CC(=O)OC(=O)C[CH]C(=O)S(C)(=O)=O: CC(=O)OC(=O)C[CH-]C(=O)S(C)(=O)=O | 78.9
[CH2]S(=O)(=O)C(=O)CCC(=O)OC(C)=O: [CH2-]S(=O)(=O)C(=O)CCC(=O)OC(C)=O | 69.3
CC#CC=N[O]: CC#CC=N[O-] | 42.2
CCCC([NH])=N: CCCC(=N)[NH-] | 48.7
[NH]S(=O)(=O)c1cccc(OC(=O)C=Cc2nc[nH]n2)c1: [NH-]S(=O)(=O)c1cccc(OC(=O)C=Cc2nc[nH]n2)c1 | 79.4
NS(=O)(=O)c1cccc(OC(=O)C=CC2=N[N]C=N2)c1: NS(=O)(=O)c1cccc(OC(=O)C=Cc2nc[n-]n2)c1 | 89.6
COC(=O)C1=Nc2ccc(Cl)cc2[N]1: COC(=O)c1nc2ccc(Cl)cc2[n-]1 | 86.0
O=C1OC(Br)C[C]1O: O=C1OC(Br)C[C-]1O | 41.6
[O]C1CC(Br)OC1=O: O=C1OC(Br)CC1[O-] | 69.5
CN(C)c1cccc(OCC[NH])c1: CN(C)c1cccc(OCC[NH-])c1 | 23.3
CSc1cccc(C[CH]C#N)c1: CSc1cccc(C[CH-]C#N)c1 | 40.3